Enthalpies of homolysis of CP(C)c1cc2ccc(NN)c(C(C)(C)C)c2[nH]1 (calculated, gas phase, 298.15 K, machine-learned potential, ±3 kJ/mol)

bond: radicals formed; enthalpy of homolysis (kJ/mol)
- C-P: [CH3] (methyl radical) + C[P]c1cc2ccc(NN)c(C(C)(C)C)c2[nH]1; 285.3
- C-P: C[P]C + CC(C)(C)c1c(NN)ccc2c[c][nH]c12; 393.2
- C-N: CP(C)c1cc2cc[c]c(C(C)(C)C)c2[nH]1 + [NH]N; 308.2
- N-N: CP(C)c1cc2ccc([NH])c(C(C)(C)C)c2[nH]1 + [NH2] (amino radical); 190.9
- C-C: CP(C)c1cc2ccc(NN)[c]c2[nH]1 + C[C](C)C (tert-butyl radical); 379.1
- C-C: C[C](C)c1c(NN)ccc2cc(P(C)C)[nH]c12 + [CH3] (methyl radical); 296.4
- C-H: [CH2]P(C)c1cc2ccc(NN)c(C(C)(C)C)c2[nH]1 + [H] (hydrogen atom); 404.1
- C-H: CP(C)c1[c]c2ccc(NN)c(C(C)(C)C)c2[nH]1 + [H] (hydrogen atom); 499.9
- C-H: CP(C)c1cc2[c]cc(NN)c(C(C)(C)C)c2[nH]1 + [H] (hydrogen atom); 474.0
- C-H: CP(C)c1cc2c[c]c(NN)c(C(C)(C)C)c2[nH]1 + [H] (hydrogen atom); 465.1
- N-H: CP(C)c1cc2ccc([N]N)c(C(C)(C)C)c2[nH]1 + [H] (hydrogen atom); 298.3
- N-H: CP(C)c1cc2ccc(N[NH])c(C(C)(C)C)c2[nH]1 + [H] (hydrogen atom); 336.0
- C-H: [CH2]C(C)(C)c1c(NN)ccc2cc(P(C)C)[nH]c12 + [H] (hydrogen atom); 408.5
- N-H: CP(C)C1=Cc2ccc(NN)c(C(C)(C)C)c2[N]1 + [H] (hydrogen atom); 362.7